Bond dissociation enthalpies, computed (isolated molecules, 298.15 K, some bonds left out, from a machine-learned potential, ±0.02 eV)

CC(=O)OC(O)Cl:

bond	radicals formed	bond dissociation enthalpy (eV)
O-H	CC(=O)OC([O])Cl + hydrogen atom ([H])	4.811
C-O	CC(=O)O[CH]Cl + hydroxyl radical ([OH])	4.400
C-H	[CH2]C(=O)OC(O)Cl + hydrogen atom ([H])	4.273
C-H	CC(=O)O[C](O)Cl + hydrogen atom ([H])	4.264
C-C	methyl radical ([CH3]) + O=[C]OC(O)Cl	4.180
C-O	CC([O])=O + O[CH]Cl	3.888
C-Cl	CC(=O)O[CH]O + chlorine atom ([Cl])	3.591

CC(C)CC(C(=O)NCC(N)=O)C1CC1:

bond	radicals formed	bond dissociation enthalpy (eV)
N-H	CC(C)CC(C(=O)NCC([NH])=O)C1CC1 + hydrogen atom ([H])	5.001
N-H	CC(C)CC(C(=O)[N]CC(N)=O)C1CC1 + hydrogen atom ([H])	4.732
C-H	CC(C)CC(C(=O)NCC(N)=O)C1[CH]C1 + hydrogen atom ([H])	4.719
C-H	CC(C)CC([C]1CC1)C(=O)NCC(N)=O + hydrogen atom ([H])	4.684
C-N	CC(C)CC(C(=O)NC[C]=O)C1CC1 + amino radical ([NH2])	4.439
C-H	[CH2]C(C)CC(C(=O)NCC(N)=O)C1CC1 + hydrogen atom ([H])	4.382
C-H	CC(C)[CH]C(C(=O)NCC(N)=O)C1CC1 + hydrogen atom ([H])	4.368
C-N	CC(C)CC([C]=O)C1CC1 + [NH]CC(N)=O	4.239
C-H	C[C](C)CC(C(=O)NCC(N)=O)C1CC1 + hydrogen atom ([H])	4.186
C-N	CC(C)CC(C([NH])=O)C1CC1 + [CH2]C(N)=O	4.158
C-C	CC(C)C[CH]C(=O)NCC(N)=O + [CH]1CC1	4.004
C-H	CC(C)C[C](C(=O)NCC(N)=O)C1CC1 + hydrogen atom ([H])	3.926
C-C	isopropyl radical (C[CH]C) + [CH2]C(C(=O)NCC(N)=O)C1CC1	3.836
C-C	methyl radical ([CH3]) + C[CH]CC(C(=O)NCC(N)=O)C1CC1	3.834
C-C	CC(C)C[CH]C1CC1 + NC(=O)CN[C]=O	3.767
C-H	CC(C)CC(C(=O)N[CH]C(N)=O)C1CC1 + hydrogen atom ([H])	3.715
C-C	[CH2]NC(=O)C(CC(C)C)C1CC1 + N[C]=O	3.607
C-C	[CH2]C(C)C + NC(=O)CNC(=O)[CH]C1CC1	3.501